## Computed reaction enthalpies from bond strengths (isolated molecules, 298.15 K, bond dissociation enthalpies in kcal/mol, ±0.5 kcal/mol)

C=CC(O)C(=O)OCOC + C → CO + C=CCC(=O)OCOC: ΔH 8.6 kcal/mol
  broken: O-C in C=CC(O)C(=O)OCOC 77.1, C-H in C 104.7
  formed: O-C in CO 91.8, C-H in C=CCC(=O)OCOC 81.4

COC(=O)CC(C)(C)C(C)C + CCl → CC + COC(=O)CC(C)(C)C(C)Cl: ΔH -5.3 kcal/mol
  broken: C-C in COC(=O)CC(C)(C)C(C)C 86.4, C-Cl in CCl 83.6
  formed: C-C in CC 90.0, C-Cl in COC(=O)CC(C)(C)C(C)Cl 85.3